**Conformers of O=C(Nc1nnon1)[C@H]1C[C@H]2CC[C@H]2[C@@H]1[C@@H](O)C1CCSCC1 (calculated, isolated molecules, atoms numbered as in the SMILES, hydrogens last, from a machine-learned potential, ±0.4 kJ/mol)**

conformer: shape | energy above the lowest (kJ/mol)
1: O1-C2-N3-C4 177°; C2-N3-C4-N5 37°; O1-C2-C9-C10 -50°; C14-C15-C16-O17 -49°; C15-C16-O17-H36 -85°; C16 on C18 equatorial; hydrogen bond O17-H···N5 2.15 Å | 0.00
2: O1-C2-N3-C4 3°; C2-N3-C4-N5 -48°; O1-C2-C9-C10 -74°; C14-C15-C16-O17 62°; C15-C16-O17-H36 -55°; C16 on C18 equatorial | 5.86
3: O1-C2-N3-C4 5°; C2-N3-C4-N5 178°; O1-C2-C9-C10 121°; C14-C15-C16-O17 67°; C15-C16-O17-H36 -60°; C16 on C18 equatorial | 6.24
4: O1-C2-N3-C4 6°; C2-N3-C4-N5 -47°; O1-C2-C9-C10 -74°; C14-C15-C16-O17 -45°; C15-C16-O17-H36 -171°; C16 on C18 equatorial | 7.75
5: O1-C2-N3-C4 9°; C2-N3-C4-N5 -54°; O1-C2-C9-C10 121°; C14-C15-C16-O17 59°; C15-C16-O17-H36 73°; C16 on C18 equatorial | 10.61